Geometry (calculated, gas phase, Å, at the energy minimum)

**CN(/C=C/C#N)CC1CCC1, C9H14N2**

Rotational constants (GHz): 1.872, 0.550, 0.462

25
CN(/C=C/C#N)CC1CCC1
C -1.578 1.799 -0.025
N -1.191 0.582 0.650
C -0.430 0.673 1.767
C -0.060 1.817 2.392
C 0.679 1.753 3.602
N 1.291 1.712 4.588
C -1.140 -0.638 -0.139
C -0.020 -0.651 -1.157
C 1.440 -0.720 -0.653
C 1.750 -1.656 -1.841
C 0.238 -1.958 -1.939
H -2.249 1.551 -0.843
H -2.103 2.454 0.670
H -0.715 2.342 -0.425
H -0.128 -0.278 2.187
H -0.304 2.796 2.011
H -1.016 -1.475 0.551
H -2.105 -0.764 -0.636
H -0.134 0.182 -1.854
H 1.494 -1.258 0.295
H 1.999 0.208 -0.563
H 2.094 -1.093 -2.707
H 2.424 -2.491 -1.669
H -0.207 -2.060 -2.926
H -0.029 -2.826 -1.335

**CN(/C=C\C#N)CC1CCC1, C9H14N2**

Rotational constants (GHz): 1.396, 0.899, 0.602

25
CN(/C=C\C#N)CC1CCC1
C 0.913 0.275 2.330
N 1.323 0.308 0.940
C 2.350 -0.472 0.542
C 2.780 -0.823 -0.700
C 2.164 -0.513 -1.940
N 1.675 -0.291 -2.970
C 0.393 0.905 -0.005
C -0.710 -0.025 -0.466
C -1.891 -0.352 0.480
C -2.824 -0.284 -0.749
C -1.735 0.542 -1.469
H 0.594 1.270 2.638
H 0.087 -0.419 2.498
H 1.753 -0.027 2.950
H 2.935 -0.858 1.367
H 3.679 -1.415 -0.757
H -0.048 1.778 0.483
H 0.957 1.265 -0.864
H -0.277 -0.944 -0.863
H -2.081 0.480 1.161
H -1.856 -1.279 1.049
H -2.939 -1.264 -1.208
H -3.805 0.166 -0.618
H -1.554 0.364 -2.526
H -1.882 1.611 -1.303

**c1cn(CCC[C@H]2CC[C@H]3CCS[C@H]23)cn1, C13H20N2S**

Rotational constants (GHz): 0.838, 0.249, 0.233

36
c1cn(CCC[C@H]2CC[C@H]3CCS[C@H]23)cn1
C 0.712 0.337 -4.279
C 0.322 -0.723 -3.506
N 1.462 -1.166 -2.881
C 1.546 -2.197 -1.865
C 0.793 -1.810 -0.599
C 1.295 -0.507 0.007
C 0.547 -0.098 1.265
C 1.091 1.222 1.890
C -0.137 2.028 2.401
C -1.263 1.007 2.337
C -2.732 1.355 2.219
C -3.426 0.027 1.868
S -2.219 -1.006 0.927
C -0.923 0.248 1.069
C 2.468 -0.352 -3.293
N 2.060 0.565 -4.141
H 0.104 0.941 -4.929
H -0.633 -1.192 -3.349
H 2.604 -2.344 -1.650
H 1.157 -3.130 -2.273
H -0.271 -1.726 -0.833
H 0.890 -2.624 0.123
H 2.361 -0.599 0.235
H 1.204 0.297 -0.731
H 0.608 -0.904 2.003
H 1.640 1.790 1.138
H 1.790 1.002 2.695
H -0.352 2.864 1.733
H 0.018 2.434 3.399
H -1.144 0.301 3.168
H -2.873 2.079 1.415
H -3.154 1.774 3.132
H -3.701 -0.520 2.767
H -4.318 0.173 1.263
H -1.003 0.933 0.216
H 3.478 -0.481 -2.941

**c1cn(CCC[C@H]2CC[C@H]3CCS[C@@H]23)cn1, C13H20N2S**

Rotational constants (GHz): 0.920, 0.308, 0.268

36
c1cn(CCC[C@H]2CC[C@H]3CCS[C@@H]23)cn1
C -1.116 2.159 2.496
C -0.178 2.662 1.635
N 0.998 2.031 1.955
C 2.254 2.122 1.234
C 2.180 1.575 -0.187
C 1.821 0.092 -0.293
C 0.340 -0.236 -0.154
C -0.580 0.368 -1.212
C -1.905 -0.366 -0.978
C -1.537 -1.765 -0.419
C -1.888 -2.910 -1.361
C -0.885 -2.847 -2.502
S 0.718 -2.583 -1.694
C -0.002 -1.729 -0.236
C 0.715 1.185 2.978
N -0.548 1.232 3.337
H -2.158 2.417 2.566
H -0.236 3.393 0.848
H 2.573 3.165 1.219
H 2.988 1.561 1.811
H 1.478 2.174 -0.770
H 3.164 1.737 -0.632
H 2.390 -0.468 0.458
H 2.151 -0.276 -1.266
H -0.026 0.087 0.825
H -0.685 1.448 -1.123
H -0.178 0.146 -2.205
H -2.506 -0.440 -1.885
H -2.496 0.178 -0.241
H -2.012 -1.915 0.550
H -1.782 -3.865 -0.844
H -2.915 -2.829 -1.723
H -0.835 -3.769 -3.077
H -1.104 -2.022 -3.181
H 0.330 -2.270 0.648
H 1.474 0.560 3.420

**c1cn(CCC[C@H]2CC[C@@H]3CCS[C@H]23)cn1, C13H20N2S**

Rotational constants (GHz): 0.706, 0.399, 0.361

36
c1cn(CCC[C@H]2CC[C@@H]3CCS[C@H]23)cn1
C -0.553 1.527 2.563
C 0.785 1.533 2.277
N 1.180 0.219 2.312
C 2.476 -0.297 1.912
C 2.779 -0.099 0.430
C 1.841 -0.849 -0.516
C 0.479 -0.210 -0.736
C 0.452 1.112 -1.498
C -1.042 1.281 -1.766
C -1.536 -0.127 -2.150
C -2.909 -0.494 -1.571
C -2.672 -1.193 -0.237
S -1.324 -2.355 -0.580
C -0.465 -1.094 -1.560
C 0.072 -0.511 2.603
N -0.995 0.241 2.766
H -1.216 2.370 2.646
H 1.477 2.330 2.066
H 2.483 -1.360 2.155
H 3.243 0.186 2.519
H 3.803 -0.444 0.272
H 2.774 0.969 0.199
H 1.695 -1.867 -0.138
H 2.329 -0.949 -1.491
H -0.011 -0.033 0.223
H 0.878 1.944 -0.937
H 1.006 1.015 -2.438
H -1.270 2.021 -2.532
H -1.529 1.600 -0.841
H -1.553 -0.225 -3.235
H -3.424 -1.185 -2.239
H -3.534 0.392 -1.452
H -2.368 -0.502 0.550
H -3.537 -1.754 0.110
H 0.091 -1.606 -2.346
H 0.099 -1.586 2.660

**C[S@](=O)/C=C/C=C/C=C/CC(=O)O, C9H12O3S**

Rotational constants (GHz): 3.139, 0.143, 0.140

25
C[S@](=O)/C=C/C=C/C=C/CC(=O)O
C 2.298 4.785 1.995
S 2.908 3.867 0.571
O 2.154 4.354 -0.606
C 2.210 2.309 1.040
C 1.308 1.725 0.241
C 0.720 0.430 0.496
C -0.191 -0.132 -0.322
C -0.791 -1.428 -0.086
C -1.699 -1.978 -0.903
C -2.330 -3.307 -0.658
C -2.274 -4.208 -1.865
O -1.928 -3.888 -2.970
O -2.695 -5.453 -1.563
H 2.643 5.809 1.883
H 2.703 4.349 2.906
H 1.211 4.739 1.985
H 2.607 1.854 1.939
H 1.003 2.266 -0.650
H 1.036 -0.102 1.388
H -0.501 0.404 -1.212
H -0.473 -1.965 0.802
H -2.004 -1.449 -1.799
H -3.391 -3.198 -0.410
H -1.871 -3.822 0.185
H -2.653 -5.960 -2.384